# Isomers of C15H28N2OS (calculated, isolated molecules, 298.15 K, from a machine-learned potential, ±1.2 kJ/mol)

| isomer | ΔH relative to the lowest isomer listed (kJ/mol) |
| --- | --- |
| O=C(C[C@@H]1CCCCNCC1)[C@H]1CCCNCSC1 | 0 |
| O=C(C[C@@H]1CCCCNCC1)[C@@H]1CCCNCSC1 | 3 |